Deprotonation enthalpies, computed (gas phase, 298.15 K, from a machine-learned potential, ±0.6 kcal/mol):

C=CC(CN)SC=Cc1ccc([N+](=O)[O-])cc1

ion formed,atom,deprotonation enthalpy (kcal/mol)
C=CC(C[NH-])SC=Cc1ccc([N+](=O)[O-])cc1,N,377.3

C=CC(CO)SC=CC(=O)OC

ion formed,atom,deprotonation enthalpy (kcal/mol)
C=CC(C[O-])SC=CC(=O)OC,O,360.5